## Bond strengths of C#CCSCC (computed, gas phase, 298.15 K, from a machine-learned potential, ±0.4 kcal/mol)

bond,radicals formed,bond dissociation enthalpy (kcal/mol)
C-S,C#C[CH2] + CC[S],61.6
C-S,C#CC[S] + [CH2]C,75.0
C-H,C#C[CH]SCC + [H],82.3
C-C,C#CCS[CH2] + [CH3],83.4
C-H,C#CCS[CH]C + [H],93.8
C-H,C#CCSC[CH2] + [H],100.4
C-C,[C]#C + [CH2]SCC,116.3
C-H,[C]#CCSCC + [H],133.2